Computed conformers (isolated molecules, atoms numbered as in the SMILES, hydrogens last, ±0.004 eV)

CS(=O)(=O)[C@@H]1CC[C@@H](CCO)C[C@H](Br)[C@@H]1B(O)O:

conformer	shape	energy above the lowest (eV)
1	C1-S2-C5-C6 49°; C7-C8-C9-C10 -158°; C8-C9-C10-O11 -72°; C9-C10-O11-H32 -177°; C13-C15-B16-O17 144°; hydrogen bond O17-H···O4 2.08 Å	0.000
2	C1-S2-C5-C6 -176°; C7-C8-C9-C10 83°; C8-C9-C10-O11 -64°; C9-C10-O11-H32 -172°; C13-C15-B16-O17 120°	0.050
3	C1-S2-C5-C6 65°; C7-C8-C9-C10 -178°; C8-C9-C10-O11 53°; C9-C10-O11-H32 62°; C13-C15-B16-O17 125°	0.170
4	C1-S2-C5-C6 65°; C7-C8-C9-C10 -73°; C8-C9-C10-O11 -178°; C9-C10-O11-H32 -179°; C13-C15-B16-O17 126°	0.178
5	C1-S2-C5-C6 65°; C7-C8-C9-C10 -170°; C8-C9-C10-O11 171°; C9-C10-O11-H32 65°; C13-C15-B16-O17 -44°	0.190

CS(=O)(=O)[C@@H]1CC[C@H](CCO)C[C@@H](Br)[C@@H]1B(O)O:

conformer	shape	energy above the lowest (eV)
1	C1-S2-C5-C6 179°; C7-C8-C9-C10 74°; C8-C9-C10-O11 -176°; C9-C10-O11-H32 -61°; C13-C15-B16-O17 -150°; hydrogen bond O17-H···O3 1.73 Å	0.000
2	C1-S2-C5-C6 -160°; C7-C8-C9-C10 65°; C8-C9-C10-O11 57°; C9-C10-O11-H32 179°; C13-C15-B16-O17 103°	0.241
3	C1-S2-C5-C6 -61°; C7-C8-C9-C10 -66°; C8-C9-C10-O11 175°; C9-C10-O11-H32 175°; C13-C15-B16-O17 170°	0.268
4	C1-S2-C5-C6 -180°; C7-C8-C9-C10 -66°; C8-C9-C10-O11 -67°; C9-C10-O11-H32 -66°; C13-C15-B16-O17 112°	0.271
5	C1-S2-C5-C6 22°; C7-C8-C9-C10 176°; C8-C9-C10-O11 -176°; C9-C10-O11-H32 61°; C13-C15-B16-O17 74°	0.331

CC(=O)Oc1nc(-c2ccccc2)cs1:

conformer	shape	energy above the lowest (eV)
1	C1-C2-O4-C5 -176°; C2-O4-C5-N6 87°; N6-C7-C8-C9 163°	0.000
2	C1-C2-O4-C5 -174°; C2-O4-C5-N6 87°; N6-C7-C8-C9 -169°	0.001
3	C1-C2-O4-C5 -177°; C2-O4-C5-N6 87°; N6-C7-C8-C9 -2°	0.021
4	C1-C2-O4-C5 -13°; C2-O4-C5-N6 -56°; N6-C7-C8-C9 -15°	0.095